Reaction thermochemistry, computed (isolated molecules, 298.15 K, from a machine-learned potential, ±0.6 kcal/mol)

reaction	ΔH (kcal/mol)
COCC(=O)CC1CO1 + chlorine (ClCl) → COC(Cl)C(=O)CC1CO1 + hydrogen chloride (Cl)	-32.1
COCC(=O)CC1CO1 + water (O) → COCC(=O)CC(O)CO	-25.7